Computed reaction thermochemistry (isolated molecules, 298.15 K, machine-learned potential, ±0.6 kcal/mol)

reaction	reaction enthalpy (kcal/mol)	ΔG (kcal/mol)
C=CCC=CCS(C)=O + hydrogen ([H][H]) = C=CCCCCS(C)=O	-27.8	-19.3
NC=CC=C=O + hydrogen bromide (Br) = NCC(Br)C=C=O	-10.1	0.8
C=CC(C)N=O + hydrogen ([H][H]) = CCC(C)N=O	-31.4	-22.7
NCCN(C=O)CN + methane (C) = ethylamine (CCN) + CN(C=O)CN	6.1	3.1
Nc1ccc(CP)cc1 + nitric acid (O[N+](=O)[O-]) = Nc1ccc(CP)c([N+](=O)[O-])c1 + water (O)	-28.8	-27.0
C#CCS(=O)(=O)NCN + chlorine (ClCl) = C#CCS(=O)(=O)NC(N)Cl + hydrogen chloride (Cl)	-32.3	-30.9
COCC=CN=[N+]=[N-] + hydrogen chloride (Cl) = COCCC(Cl)N=[N+]=[N-]	-14.5	-3.5
N#CCCCCF + water (O) = NC(=O)CCCCF	-17.2	-5.3
CC(C)C1CCN1 + chlorine (ClCl) = CC(C)C1(Cl)CCN1 + hydrogen chloride (Cl)	-36.5	-35.6
C=COCC(=C)C + hydrogen ([H][H]) = C=COCC(C)C	-29.7	-20.8
CC(=O)NC(CS)N=O + methane (C) = CC(=O)NC(C)N=O + methanethiol (CS)	3.1	0.9